# Bond dissociation enthalpies of O=C(OO)c1ccco1 (2-peroxycarboxyfuran), calculated (gas phase, 298.15 K, some bonds left out, from a machine-learned potential, ±2 kJ/mol)

| bond | radicals formed | bond dissociation enthalpy (kJ/mol) |
| --- | --- | --- |
| C-O | O=[C]c1ccco1 + [O]O | 337 |
| O-O | [O]C(=O)c1ccco1 + [OH] (hydroxyl radical) | 191 |
| O-H | [O]OC(=O)c1ccco1 + [H] (hydrogen atom) | 404 |
| C-H | O=C(OO)c1[c]cco1 + [H] (hydrogen atom) | 507 |
| C-H | O=C(OO)c1c[c]co1 + [H] (hydrogen atom) | 505 |
| C-H | O=C(OO)c1cc[c]o1 + [H] (hydrogen atom) | 503 |